## Calculated proton affinities (gas phase, 298.15 K, ±2 kJ/mol)

### CC(=O)NCCC(C)C(C)=O

| ion formed | atom | proton affinity (kJ/mol) |
| --- | --- | --- |
| CC(=O)C(C)CCNC(C)=[OH+] | O | 951.0 |
| CC(=O)NCCC(C)C(C)=[OH+] | O | 911.0 |

### COc1ccc(C(=CCCO)C2CC2)cc1

| ion formed | atom | proton affinity (kJ/mol) |
| --- | --- | --- |
| COc1ccc(C(=CCC[OH2+])C2CC2)cc1 | O | 851.6 |
| C[OH+]c1ccc(C(=CCCO)C2CC2)cc1 | O | 803.3 |

### NC(N)C(=O)NCC1CC1

| ion formed | atom | proton affinity (kJ/mol) |
| --- | --- | --- |
| NC(N)C(=[OH+])NCC1CC1 | O | 940.4 |
| NC([NH3+])C(=O)NCC1CC1 | N | 937.3 |

### N#CC1CC(Br)CO1

| ion formed | atom | proton affinity (kJ/mol) |
| --- | --- | --- |
| [NH+]#CC1CC(Br)CO1 | N | 796.7 |
| N#CC1CC(Br)C[OH+]1 | O | 747.5 |

### NCCC(F)C(=O)NCN

| ion formed | atom | proton affinity (kJ/mol) |
| --- | --- | --- |
| NCNC(=O)C(F)CC[NH3+] | N | 964.5 |
| NCCC(F)C(=O)NC[NH3+] | N | 947.9 |

### Sc1cccc(C=CCc2ccccc2)c1

| ion formed | atom | proton affinity (kJ/mol) |
| --- | --- | --- |
| [SH2+]c1cccc(C=CCc2ccccc2)c1 | S | 805.0 |